Conformers of NN[C@@]1(C(=O)O)CCCCN1/C=C/n1ccc2c1CCC2, calculated (isolated molecules, atoms numbered as in the SMILES, hydrogens last, machine-learned potential, ±0.4 kJ/mol)

conformer: shape, ΔE (kJ/mol)
- 1: H22-N1-N2-C3 -154°; N1-N2-C3-C4 -61°; N2-C3-C4-O5 -8°; C3-C4-O6-H25 180°; C10-N11-C12-C13 -1°, 0.0
- 2: H22-N1-N2-C3 87°; N1-N2-C3-C4 69°; N2-C3-C4-O5 119°; C3-C4-O6-H25 14°; C10-N11-C12-C13 -16°, 15.9
- 3: H22-N1-N2-C3 103°; N1-N2-C3-C4 -169°; N2-C3-C4-O5 -139°; C3-C4-O6-H25 178°; C10-N11-C12-C13 7°, 17.8
- 4: H22-N1-N2-C3 38°; N1-N2-C3-C4 -168°; N2-C3-C4-O5 39°; C3-C4-O6-H25 8°; C10-N11-C12-C13 -5°, 23.3
- 5: H22-N1-N2-C3 86°; N1-N2-C3-C4 -60°; N2-C3-C4-O5 2°; C3-C4-O6-H25 -179°; C10-N11-C12-C13 170°, 26.6